**Calculated reaction energies (isolated molecules, 298.15 K, ±0.02 to 0.05 eV)**

reaction                                                                                                                                   reaction enthalpy (eV)
COC1CC(C(=O)c2snnc2S(=O)(=O)NC(=O)O)SC(NN)N1 + chlorine, ClCl -> COC1CC(C(=O)c2snnc2S(=O)(=O)NC(=O)O)SC(Cl)(NN)N1 + hydrogen chloride, Cl  -1.115
CN1CCCC1C(=O)O + methylamine, CN -> CNC(=O)C1CCCN1C + water, O                                                                             -0.358
CC(C)c1nccc(C2CC2)n1 + chlorine, ClCl -> CC(C)c1nc(Cl)cc(C2CC2)n1 + hydrogen chloride, Cl                                                  -1.364
OC1CN(C(F)(F)F)CCO1 + chlorine, ClCl -> OC1CN(C(F)(F)F)C(Cl)CO1 + hydrogen chloride, Cl                                                    -1.293
CC(=O)Nc1ccc(O)cn1 + chlorine, ClCl -> O=C(CCl)Nc1ccc(O)cn1 + hydrogen chloride, Cl                                                        -1.146
NCC1CNC1=O + chlorine, ClCl -> NC(Cl)C1CNC1=O + hydrogen chloride, Cl                                                                      -1.533
C=CCC(Br)C[Si](C)(C)C -> C=CC=CC[Si](C)(C)C + hydrogen bromide, Br                                                                         0.507
O=Cc1nc(NC(=O)C2COCC3CCCCC32)n[nH]1 + hydroxylamine, NO -> O=C(Nc1n[nH]c(C=NO)n1)C1COCC2CCCCC21 + water, O                                 -0.541
CC(C)(C)CNC(=O)NCC1CC1 + chlorine, ClCl -> CC(C)(C)C(Cl)NC(=O)NCC1CC1 + hydrogen chloride, Cl                                              -1.355
O=C(O)CF + methanol, CO -> COC(=O)CF + water, O                                                                                            -0.221
FC(F)c1cccnc1C(F)F + nitric acid, O[N+](=O)[O-] -> O=[N+]([O-])c1ccnc(C(F)F)c1C(F)F + water, O                                             -0.881
C#Cc1coc(NC(C)=O)n1 + water, O -> C#Cc1coc(N)n1 + acetic acid, CC(=O)O                                                                     -0.068